Isomers, calculated (isolated molecules, 298.15 K)

**C5H10F3NO (±0.02 eV)**

{"isomer": "COCC[C@H](N)C(F)(F)F", "enthalpy_above_the_lowest_of_these_ev": 0.000}
{"isomer": "C[N+](C)([O-])CCC(F)(F)F", "enthalpy_above_the_lowest_of_these_ev": 1.860}

**C16H20FN3O2 (±0.04 eV)**

{"isomer": "CC(=O)[C@H]1C[C@H](C)[C@H]2C[C@H](F)c3c(/C=N/O)cnnc3[C@H]2C1", "enthalpy_above_the_lowest_of_these_ev": 0.948}
{"isomer": "CO[C@H]1[C@@H](Cc2cccc(F)c2)CC[C@@H]1OCc1nc[nH]n1", "enthalpy_above_the_lowest_of_these_ev": 0.000}

**C17H13N3O (±0.013 eV)**

{"isomer": "NC(=O)c1cccc(/C=N/c2ccnc3ccccc23)c1", "enthalpy_above_the_lowest_of_these_ev": 0.000}
{"isomer": "NC(=O)c1cccc(/C=N\\c2ccnc3ccccc23)c1", "enthalpy_above_the_lowest_of_these_ev": 0.102}